Calculated enthalpies of isomers (gas phase, 298.15 K)

C13H21N3O5S (±1.3 kJ/mol)

isomer,relative enthalpy (kJ/mol)
O=S(=O)(c1nnc[nH]1)[C@H]1CC[C@H](O[C@@H]2CCOCOC2)CC1,7.5
O=S(=O)(c1nnc[nH]1)[C@H]1CC[C@@H](O[C@@H]2CCOCOC2)CC1,0.0

C15H24N4O (±1.3 kJ/mol)

isomer,relative enthalpy (kJ/mol)
O/N=C\[C@@H]1CCC[C@@H](NC[C@@H]2CCc3c[nH]nc3C2)C1,27.4
O/N=C/[C@@H]1CCC[C@@H](NC[C@H]2CCc3c[nH]nc3C2)C1,5.4
O/N=C/[C@@H]1CCC[C@@H](NC[C@@H]2CCc3c[nH]nc3C2)C1,3.8
O/N=C/[C@@H]1CCC[C@H](NC[C@H]2CCc3c[nH]nc3C2)C1,0.0

C16H17N (±3 kJ/mol)

isomer,relative enthalpy (kJ/mol)
NCc1cccc(/C=C/Cc2ccccc2)c1,25.4
Nc1cccc(/C=C\CCc2ccccc2)c1,0.0

C10H12BN3O4 (±3 kJ/mol)

isomer,relative enthalpy (kJ/mol)
Cc1c(B(O)O)oc(O)c1CNc1cccnn1,54.8
COc1nc(B(O)O)n([C@@H](O)c2ccccc2)n1,0.0

C13H17NS (±3 kJ/mol)

isomer,relative enthalpy (kJ/mol)
C=C[C@@H](N/C=C/Cc1ccccc1)SC,180.9
c1ccc(S[C@@H]2CC[C@H]3CCN[C@H]32)cc1,60.2
N[C@@H]1CCC[C@@H]2c3ccccc3SC[C@H]12,0.0

C15H20N2O2 (±1.2 kJ/mol)

isomer,relative enthalpy (kJ/mol)
O=C(C[C@@H]1CC[C@H]1O)[C@H]1CCCc2ncncc2C1,9.9
O=C(C[C@@H]1CC[C@@H]1O)[C@@H]1CCCc2ncncc2C1,4.0
O=C(C[C@@H]1CC[C@H]1O)[C@@H]1CCCc2ncncc2C1,4.0
O=C(C[C@@H]1CC[C@@H]1O)[C@H]1CCCc2ncncc2C1,0.0